Vibrations of O=S(=O)(c1ccc(/C=N/O)cc1)[C@H]1C[C@@H]2NCC[C@H]2CS1, C14H18N2O3S2, computed (gas phase, harmonic)

Frequencies (harmonic, cm-1): 21, 27, 43, 47, 70, 83, 109, 119, 137, 181, 202, 214, 218, 252, 276, 279, 324, 336, 354, 372, 405, 411, 425, 436, 463, 478, 501, 528, 556, 582, 619, 639, 659, 709, 717, 734, 748, 764, 808, 831, 849, 860, 867, 884, 927, 947, 958, 980, 984, 997, 1000, 1001, 1036, 1046, 1074, 1092, 1103, 1112, 1124, 1143, 1147, 1178, 1179, 1195, 1199, 1220, 1231, 1238, 1250, 1266, 1273, 1291, 1309, 1318, 1327, 1332, 1343, 1353, 1362, 1376, 1408, 1426, 1427, 1453, 1454, 1477, 1485, 1503, 1535, 1537, 1611, 1648, 1679, 2971, 3027, 3036, 3049, 3054, 3059, 3072, 3078, 3102, 3113, 3118, 3126, 3186, 3200, 3216, 3220, 3544, 3839
Zero-point energy: 196.8 kcal/mol
Entropy at 298.15 K (vibrations below 60 cm^-1 counted as 60): 602.5 J/(mol K)
Rotational constants (GHz): 0.840, 0.113, 0.108